## Computed bond lengths and angles (isolated molecules, atoms numbered as in the SMILES, hydrogens last)

### C/C(=C/CC#N)[Si](C)(C)C

bond: length (Å)
C1-C2: 1.510
C2=C3: 1.340
C3-C4: 1.507
C4-C5: 1.466
C5#N6: 1.156
C2-Si7: 1.890
Si7-C8: 1.869
Si7-C9: 1.871
Si7-C10: 1.868

angle: value (degrees)
C1-C2-C3: 118.3
C1-C2-Si7: 117.4
C3-C2-Si7: 124.2
C2-C3-C4: 125.8
C3-C4-C5: 111.7
C4-C5-N6: 179.3
C2-Si7-C8: 110.5
C2-Si7-C9: 110.6
C2-Si7-C10: 108.1
C8-Si7-C9: 110.9
C8-Si7-C10: 108.5
C9-Si7-C10: 108.2

### C/C(=C\CC#N)[Si](C)(C)C

bond: length (Å)
C1-C2: 1.507
C2=C3: 1.341
C3-C4: 1.509
C4-C5: 1.465
C5#N6: 1.156
C2-Si7: 1.878
Si7-C8: 1.866
Si7-C9: 1.869
Si7-C10: 1.870

angle: value (degrees)
C1-C2-C3: 124.0
C1-C2-Si7: 116.6
C3-C2-Si7: 119.4
C2-C3-C4: 127.0
C3-C4-C5: 111.2
C4-C5-N6: 178.9
C2-Si7-C8: 110.5
C2-Si7-C9: 108.8
C2-Si7-C10: 108.5
C8-Si7-C9: 109.9
C8-Si7-C10: 109.9
C9-Si7-C10: 109.2